# Conformers (computed, gas phase, atoms numbered as in the SMILES, hydrogens last, from a machine-learned potential, ±0.4 kJ/mol)

## CC(C)[C@@H](O)/C=C\C(=O)C(N)=O

conformer: shape | relative energy (kJ/mol)
1: C1-C2-C4-O5 54°; C2-C4-O5-H21 -166°; C2-C4-C6-C7 165°; C6-C7-C8-O9 18°; C7-C8-C10-N11 178°; hydrogen bond O5-H···O9 2.06 Å | 0.0
2: C1-C2-C4-O5 -179°; C2-C4-O5-H21 -172°; C2-C4-C6-C7 135°; C6-C7-C8-O9 -140°; C7-C8-C10-N11 -169°; hydrogen bond O5-H···O12 1.98 Å | 1.3
3: C1-C2-C4-O5 175°; C2-C4-O5-H21 -164°; C2-C4-C6-C7 168°; C6-C7-C8-O9 15°; C7-C8-C10-N11 178°; hydrogen bond O5-H···O9 2.01 Å | 2.1
4: C1-C2-C4-O5 -59°; C2-C4-O5-H21 -165°; C2-C4-C6-C7 89°; C6-C7-C8-O9 -11°; C7-C8-C10-N11 -178° | 4.0
5: C1-C2-C4-O5 58°; C2-C4-O5-H21 -173°; C2-C4-C6-C7 108°; C6-C7-C8-O9 -10°; C7-C8-C10-N11 -177° | 4.3

## O=C(Nc1cnc2ncccc2c1)Nc1cccc2ccnnc12

1: O1-C2-N3-C4 1°; C2-N3-C4-C5 177°; O1-C2-N14-C15 0°; C2-N14-C15-C16 0°; hydrogen bond N14-H···N23 2.08 Å | 0.0
2: O1-C2-N3-C4 -177°; C2-N3-C4-C5 139°; O1-C2-N14-C15 -7°; C2-N14-C15-C16 10° | 4.9
3: O1-C2-N3-C4 0°; C2-N3-C4-C5 -1°; O1-C2-N14-C15 0°; C2-N14-C15-C16 0°; hydrogen bond N14-H···N23 2.08 Å | 9.4

## CC[C@@]1(C[C@@H](C)C[C@@]2(N)CCSCS2)CCCOC1

1: C1-C2-C3-C4 55°; C2-C3-C4-C5 63°; C3-C4-C5-C6 104°; C4-C5-C7-C8 146°; C5-C7-C8-N9 54°; C2 on C3 axial; C4 on C3 equatorial; C7 on C8 equatorial; N9 on C8 axial | 0.0
2: C1-C2-C3-C4 -89°; C2-C3-C4-C5 71°; C3-C4-C5-C6 91°; C4-C5-C7-C8 73°; C5-C7-C8-N9 37°; C2 on C3 axial; C4 on C3 equatorial; C7 on C8 equatorial; N9 on C8 axial | 7.7
3: C1-C2-C3-C4 -88°; C2-C3-C4-C5 50°; C3-C4-C5-C6 70°; C4-C5-C7-C8 172°; C5-C7-C8-N9 -157°; C2 on C3 axial; C4 on C3 equatorial; C7 on C8 equatorial; N9 on C8 axial | 8.3
4: C1-C2-C3-C4 180°; C2-C3-C4-C5 61°; C3-C4-C5-C6 126°; C4-C5-C7-C8 174°; C5-C7-C8-N9 78°; C2 on C3 axial; C4 on C3 equatorial; C7 on C8 equatorial; N9 on C8 axial | 11.7
5: C1-C2-C3-C4 -66°; C2-C3-C4-C5 -171°; C3-C4-C5-C6 94°; C4-C5-C7-C8 84°; C5-C7-C8-N9 -65° | 15.1

## CC[C@@]1(C[C@@H](C)C[C@]2(N)CCSCS2)CCCOC1

1: C1-C2-C3-C4 -71°; C2-C3-C4-C5 -56°; C3-C4-C5-C6 100°; C4-C5-C7-C8 177°; C5-C7-C8-N9 -169° | 0.0
2: C1-C2-C3-C4 -48°; C2-C3-C4-C5 -59°; C3-C4-C5-C6 138°; C4-C5-C7-C8 174°; C5-C7-C8-N9 78° | 0.5
3: C1-C2-C3-C4 180°; C2-C3-C4-C5 62°; C3-C4-C5-C6 140°; C4-C5-C7-C8 151°; C5-C7-C8-N9 170°; C2 on C3 axial; C4 on C3 equatorial; C7 on C8 axial; N9 on C8 equatorial | 10.9
4: C1-C2-C3-C4 -57°; C2-C3-C4-C5 -51°; C3-C4-C5-C6 156°; C4-C5-C7-C8 151°; C5-C7-C8-N9 177° | 16.0
5: C1-C2-C3-C4 -59°; C2-C3-C4-C5 -59°; C3-C4-C5-C6 139°; C4-C5-C7-C8 -85°; C5-C7-C8-N9 -71° | 16.7

## CC[C@@]1(C[C@H](C)C[C@]2(N)CCSCS2)CCCOC1

1: C1-C2-C3-C4 46°; C2-C3-C4-C5 57°; C3-C4-C5-C6 -143°; C4-C5-C7-C8 -165°; C5-C7-C8-N9 154° | 0.0
2: C1-C2-C3-C4 -72°; C2-C3-C4-C5 76°; C3-C4-C5-C6 -129°; C4-C5-C7-C8 -178°; C5-C7-C8-N9 -81° | 9.1
3: C1-C2-C3-C4 -57°; C2-C3-C4-C5 -50°; C3-C4-C5-C6 -75°; C4-C5-C7-C8 -173°; C5-C7-C8-N9 37° | 11.4
4: C1-C2-C3-C4 170°; C2-C3-C4-C5 -88°; C3-C4-C5-C6 -175°; C4-C5-C7-C8 -177°; C5-C7-C8-N9 162° | 16.4
5: C1-C2-C3-C4 -170°; C2-C3-C4-C5 -42°; C3-C4-C5-C6 -65°; C4-C5-C7-C8 -113°; C5-C7-C8-N9 -56° | 17.4

## COCc1ccc(F)cc1

1: C1-O2-C3-C4 -69°; O2-C3-C4-C5 -47° | 0.0
2: C1-O2-C3-C4 179°; O2-C3-C4-C5 -38° | 2.1